Conformers of C/C=C\COP(=O)(O)O (calculated, gas phase, atoms numbered as in the SMILES, hydrogens last, from a machine-learned potential, ±0.4 kJ/mol)

conformer,shape,ΔE (kJ/mol)
1,C2-C3-C4-O5 100°; C3-C4-O5-P6 -134°; C4-O5-P6-O7 48°; O5-P6-O8-H17 157°; O5-P6-O9-H18 -100°,0.0
2,C2-C3-C4-O5 124°; C3-C4-O5-P6 -172°; C4-O5-P6-O7 50°; O5-P6-O8-H17 154°; O5-P6-O9-H18 -100°,0.1
3,C2-C3-C4-O5 -127°; C3-C4-O5-P6 -180°; C4-O5-P6-O7 53°; O5-P6-O8-H17 -107°; O5-P6-O9-H18 155°,0.9
4,C2-C3-C4-O5 -121°; C3-C4-O5-P6 -175°; C4-O5-P6-O7 54°; O5-P6-O8-H17 45°; O5-P6-O9-H18 149°,3.6
5,C2-C3-C4-O5 127°; C3-C4-O5-P6 -166°; C4-O5-P6-O7 -180°; O5-P6-O8-H17 -169°; O5-P6-O9-H18 104°,4.6